# Geometry, calculated (gas phase, Å, at the energy minimum)

43
C13H24N2O2S2
H 1.4275 -1.7231 -4.1117
S 1.0389 -2.0918 -1.8022
H 1.7961 -3.3767 -3.5623
C -0.8462 -0.5417 -0.4565
H -0.3753 3.2473 -0.8862
C 0.5110 -1.6765 2.1220
H -1.7825 -0.0322 -0.6821
C 1.0083 -0.4758 1.3179
H 1.3590 -2.1403 2.6279
H 1.7590 -0.8067 0.6029
H -2.3856 -0.1376 3.2428
C -0.5496 -1.2764 3.1426
N -2.1869 1.5168 1.1618
C -0.1294 0.2861 0.6203
H 0.1114 -2.4325 1.4439
H 0.9817 2.1141 0.7664
S 1.9882 2.8326 -1.9335
H -2.2483 -1.1322 1.8037
H 2.1543 0.7030 -0.8720
H 2.7655 3.1667 -0.8968
H -0.0895 -0.6495 3.9124
O 0.4393 -3.1749 -1.0734
H -1.0949 3.3094 1.4225
C -0.1083 -0.7027 -1.7938
H -0.5280 1.2937 2.4456
C 1.0817 -2.5586 -3.5094
H -0.8495 -1.0332 -2.5261
C 0.3933 1.5939 -0.0098
C 1.3104 1.3065 -1.1960
H 1.2492 0.3549 -3.1224
C -1.6822 -0.4943 2.4854
H 0.0963 -2.8947 -3.8178
H -2.4322 3.3711 0.2427
C -1.6293 2.7464 0.6309
H -2.8670 1.7323 1.8799
H -1.0969 -1.5333 -0.0840
O 2.3655 -1.6552 -1.4556
C -1.1246 0.6984 1.7279
N -0.7356 2.4027 -0.4568
H 1.5085 0.2238 1.9977
H -0.2222 1.2253 -2.6918
C 0.5616 0.5740 -2.3043
H -0.9432 -2.1594 3.6472
SMILES: CS(=O)(=O)[C@@H]1C[C@@H](S)[C@H]2NCN[C@H]3CCCC[C@@]32C1

15
C4H8O2S
H 0.8923 3.0037 -1.7683
C -1.2177 -0.5392 1.9714
H -0.9538 -1.4226 2.5575
O 1.5806 -0.7233 -1.0498
H -0.3904 0.1735 1.9997
H 1.4123 1.4707 -2.5124
H -2.1015 -0.0741 2.3960
C 1.1833 1.9743 -1.5785
S -0.2208 1.1826 -0.7796
H -0.8547 -2.0615 -0.8613
C 0.4780 -0.4360 -0.6521
C -0.4576 -1.4673 -0.0382
H 2.0520 1.9444 -0.9282
H 0.1413 -2.1217 0.6017
O -1.5432 -0.9037 0.6420
SMILES: COCC(=O)SC

44
C15H21FN4OSSi
C 0.1551 -2.0187 -1.9492
F 0.9597 -0.0817 5.6503
H -2.0072 -1.0284 2.3940
H -2.0277 -1.5567 -4.3201
C -0.6043 -1.1983 0.1163
H -2.2653 -0.0687 -5.2296
C -0.1480 -0.8320 1.4822
H -1.6466 -1.5138 0.1188
N 2.1571 -2.4108 3.6387
C 1.5942 -1.4401 3.9137
H 0.7216 -0.5267 -6.2501
H -0.1983 2.2273 -5.1142
H 1.0761 2.1834 -3.8958
H -1.0992 1.3783 5.2062
N 0.2152 -2.2056 -0.5041
C -0.9628 -0.7672 2.5349
H 1.1736 -2.0937 -0.1920
H 1.4694 -0.3221 -2.1374
C 0.9813 -0.8201 -5.2316
H -1.1555 2.0283 2.2124
C 1.4425 0.9967 3.6196
C -0.6355 -0.2920 3.9228
C 0.0522 1.8750 -4.1122
C 0.8648 -0.2074 4.2630
N 2.7629 1.2788 3.3631
C 0.4043 -0.5358 -2.2698
C -0.7647 2.1653 3.2231
H -2.5541 -0.0895 -3.4882
C 0.7107 2.0474 3.1765
N 2.8741 2.3902 2.8127
H -0.6058 2.3798 -3.4037
O 1.5191 2.9539 2.6639
H -1.0573 3.1585 3.5595
H -0.8411 -2.3127 -2.2848
S -0.5177 0.3373 -0.9716
C -1.2899 1.0829 4.1745
C -1.9102 -0.4729 -4.2802
H 2.0270 -0.5552 -5.0673
H 0.8966 -1.9062 -5.1695
H 0.8870 -2.6642 -2.4333
H -2.3678 0.9822 4.0551
H 0.9018 -0.5680 1.5548
Si -0.1350 0.0238 -3.9926
H -1.0524 -1.0005 4.6412
SMILES: C[Si](C)(C)[C@@H]1CN[C@@H](/C=C/[C@@H]2CCc3onnc3[C@]2(F)C#N)S1

44
C15H21FN4OSSi
H 0.4075 -4.7244 0.7766
C -0.2477 -3.6172 3.8008
Si -0.4669 -2.8332 2.1177
C -2.0261 -1.8107 2.0822
C -0.4611 3.7861 -0.5796
H -2.0395 -1.0564 2.8700
H -0.0702 1.2802 -1.1303
H 2.9125 0.1989 2.0649
H 1.2395 0.2840 -3.0315
H -1.1616 -0.0234 -3.1522
H -2.1350 -1.3014 1.1246
H -2.8983 -2.4504 2.2265
H -0.6899 0.5360 -4.7516
H 1.9425 -2.3122 1.8326
C -1.3779 3.0710 -2.7371
H -0.2202 -2.8629 4.5890
C 0.6416 1.1860 -3.1513
H 3.3075 1.6553 0.3281
H 0.1935 -0.1266 3.0452
N -0.7027 4.1310 0.4965
H 1.6440 -0.8692 3.7282
C 1.3804 0.7685 0.8988
N -3.3013 3.4519 -3.6336
C 1.9211 2.0484 -1.1853
N 1.9568 0.5180 2.1869
S 0.9367 -0.9178 0.1727
C -0.1545 3.2524 -1.9196
C -0.7402 0.8214 -3.7020
N -2.4529 3.9210 -2.8552
C -0.5189 -4.1486 0.7965
C -1.6226 1.9984 -3.5275
H 0.4351 1.2916 1.0406
C 0.5577 1.8879 -1.7873
H -1.3406 -4.8449 0.9713
H -0.6587 -3.7044 -0.1899
C 1.1726 -0.5435 2.8025
C 1.0252 -1.7171 1.8093
C 2.2861 1.5294 -0.0121
O -2.7911 2.1487 -4.1192
H -1.0711 -4.2972 4.0243
H 2.6462 2.5947 -1.7749
H 1.1632 1.8370 -3.8551
H 0.6790 -4.1908 3.8538
F 0.7002 4.1545 -2.5441
SMILES: C[Si](C)(C)[C@@H]1CN[C@@H](/C=C\[C@@H]2CCc3onnc3[C@@]2(F)C#N)S1

44
C15H21FN4OSSi
H 3.5975 2.5247 1.0184
C -1.9738 0.1290 -1.5528
C 2.2247 3.1850 3.9787
C -1.2130 -0.7966 -3.7724
Si 2.6732 1.5946 3.1146
N -4.2691 -3.2981 -2.5277
H 1.4329 3.0273 4.7124
O -4.6469 -2.0650 -4.3126
H 4.8366 2.4246 2.2714
C 3.9870 1.9043 1.8261
H -3.0421 0.3064 -4.2313
N -5.1363 -3.1227 -3.4016
H -0.2572 -1.0911 -1.8560
C -2.1877 -2.5168 -0.4927
H -0.5724 -0.7862 1.0032
C 1.3761 -0.3353 1.3846
C -0.0148 0.7966 -0.1234
C 3.2716 0.3318 4.3562
H -0.6303 0.0993 -3.9804
C -1.2688 -1.0000 -2.2481
H 4.3607 0.9754 1.3933
H 0.7017 0.9534 -0.9323
N -2.3650 -2.6033 0.6458
H -2.0251 1.7153 -0.1992
N 0.2453 -0.4918 0.4780
H 3.5201 -0.6151 3.8742
C -2.5986 -0.6731 -4.4198
H -3.0115 0.3017 -1.8186
S 0.3754 2.1036 1.1548
C 1.1317 0.8907 2.2801
H -2.5372 -0.7947 -5.5001
H 4.1679 0.6866 4.8676
H 1.5011 -1.2431 1.9734
H -0.6856 -1.6428 -4.2139
C -1.9469 -2.3552 -1.9382
C -1.4248 0.9259 -0.6325
H 2.5141 0.1324 5.1156
H 0.3909 0.6251 3.0400
H 1.8755 3.9312 3.2638
H 2.2735 -0.1866 0.7801
H 3.0882 3.5987 4.5023
C -3.1988 -2.4573 -2.7284
C -3.4675 -1.7202 -3.8332
F -1.0722 -3.3689 -2.3193
SMILES: C[Si](C)(C)[C@@H]1CN[C@@H](/C=C\[C@@H]2CCc3onnc3[C@]2(F)C#N)S1

27
C9H13O4P
O 2.1013 -0.0384 0.4191
H 0.1149 -0.5389 -1.7076
C -2.3443 0.7132 -0.0792
C -0.2260 0.3411 1.0233
C -4.2817 -0.8785 0.1920
H 1.5142 0.4883 2.2744
C -2.0443 -1.2262 1.2941
H 4.7677 0.2609 -0.2964
H -2.9637 1.3217 -0.7254
C -1.0392 1.1131 0.1963
O 3.3566 -0.4373 -1.6472
C -0.7429 -0.8335 1.5698
H 5.3604 -0.2696 -1.8872
H -0.6385 2.0137 -0.2502
H -4.3496 -1.9555 0.0476
O 1.0188 -0.8690 -1.7297
P 2.0203 0.1994 -1.1468
C 4.5744 0.2651 -1.3671
C -2.8657 -0.4586 0.4651
C 1.2049 0.7241 1.2599
H -4.6723 -0.3877 -0.6970
H -2.4299 -2.1423 1.7226
H -0.1162 -1.4470 2.2041
O 1.7392 1.5888 -1.4941
H 4.5094 1.2873 -1.7326
H -4.9293 -0.6170 1.0294
H 1.3614 1.7829 1.0626
SMILES: CO[P@@](=O)(O)OCc1ccc(C)cc1